**Computed electron affinities of radicals (gas phase, 298.15 K, from a machine-learned potential, ±2 kJ/mol)**

radical	anion	electron affinity (kJ/mol)
COCC([O])C=CC(C)C	COCC([O-])C=CC(C)C	216
C=CC[C](C(=O)NCO)N(C)C	C=CC[C-](C(=O)NCO)N(C)C	149
C=CCC(C(=O)[N]CO)N(C)C	C=CCC(C(=O)[N-]CO)N(C)C	314
C=CCC(C(=O)NC[O])N(C)C	C=CCC(C(=O)NC[O-])N(C)C	239
O=C([N]CO)NCCO	O=C([N-]CO)NCCO	302
[O]CNC(=O)NCCO	O=C(NC[O-])NCCO	309
O=C([N]CCO)NCO	O=C([N-]CCO)NCO	296
[O]CCNC(=O)NCO	O=C(NCO)NCC[O-]	252
[CH2]C(=O)ON1CCOC(C(N)=O)C1	[CH2-]C(=O)ON1CCOC(C(N)=O)C1	193
CC(=O)ON1CCOC(C([NH])=O)C1	CC(=O)ON1CCOC(C([NH-])=O)C1	329
[CH2]C(=O)NC1CCCC(OC(C)=O)C1	[CH2-]C(=O)NC1CCCC(OC(C)=O)C1	163
CC(=O)[N]C1CCCC(OC(C)=O)C1	CC(=O)[N-]C1CCCC(OC(C)=O)C1	278
[CH2]C(=O)OC1CCCC(NC(C)=O)C1	[CH2-]C(=O)OC1CCCC(NC(C)=O)C1	202
[S]C1C=CC=CC=C1	[S-]C1C=CC=CC=C1	225
CCCCC[CH]C(N)=O	CCCCC[CH-]C(N)=O	143
CCCCCCC([NH])=O	CCCCCCC([NH-])=O	280
C=CC([N]C(=O)c1ccccc1)N(C)C	C=CC([N-]C(=O)c1ccccc1)N(C)C	301
[C]#CCCC(=O)C=C(O)COC	[C-]#CCCC(=O)C=C(O)COC	296
C#CCCC(=O)C=C([O])COC	C#CCCC(=O)C=C([O-])COC	297